# Bonds broken and formed (calculated, gas phase, 298.15 K, bond dissociation enthalpies in kcal/mol, machine-learned potential, ±0.5 kcal/mol)

c1scc2c1CCCN2 + ClCl (chlorine) → Cl (hydrogen chloride) + ClC1CCNc2cscc21: ΔH -30.9 kcal/mol
  broken: H-C in c1scc2c1CCCN2 86.1, Cl-Cl in ClCl (chlorine) 57.8
  formed: H-Cl in Cl (hydrogen chloride) 103.0, C-Cl in ClC1CCNc2cscc21 71.8